Calculated positions (Å), relaxed molecules. Atoms in the order of the SMILES, hydrogens last

## C=CC(C=C)O/C=C/C1CCC1

atom x y z
C1 2.708 0.517 -1.125
C2 2.537 -0.511 -0.300
C3 1.478 -1.571 -0.457
C4 2.113 -2.885 -0.801
C5 2.156 -3.920 0.034
O6 0.559 -1.277 -1.501
C7 -0.455 -0.418 -1.215
C8 -0.637 0.317 -0.115
C9 -1.823 1.192 0.067
C10 -1.612 2.677 0.462
C11 -2.871 2.577 1.349
C12 -2.680 1.045 1.352
H13 3.508 1.226 -0.966
H14 2.049 0.674 -1.966
H15 3.203 -0.660 0.542
H16 0.928 -1.682 0.483
H17 2.574 -2.936 -1.781
H18 1.693 -3.868 1.011
H19 2.649 -4.841 -0.236
H20 -1.160 -0.390 -2.036
H21 0.096 0.311 0.684
H22 -2.472 1.137 -0.810
H23 -1.590 3.417 -0.335
H24 -0.711 2.780 1.069
H25 -3.766 2.860 0.797
H26 -2.866 3.093 2.305
H27 -2.052 0.731 2.187
H28 -3.558 0.405 1.305

Angles: C1–C2–C3 125°, C2–C3–C4 110°, C2–C3–O6 113°, C4–C3–O6 107°, C3–C4–C5 123°, C3–O6–C7 117°, O6–C7–C8 129°, C7–C8–C9 122°, C8–C9–C10 119°, C8–C9–C12 119°, C10–C9–C12 87°, C9–C10–C11 88°, C10–C11–C12 88°, C9–C12–C11 88°

## C[S@](=O)C(Cl)Cl

atom x y z
C1 0.752 1.050 0.489
S2 -0.395 0.617 -0.817
O3 -1.711 1.151 -0.430
C4 -0.461 -1.196 -0.488
Cl5 -0.942 -1.591 1.153
Cl6 1.087 -1.911 -0.937
H7 1.685 0.505 0.362
H8 0.923 2.119 0.382
H9 0.283 0.834 1.445
H10 -1.223 -1.580 -1.159

Angles: C1–S2–O3 107°, C1–S2–C4 97°, O3–S2–C4 106°, S2–C4–Cl5 113°, S2–C4–Cl6 109°, Cl5–C4–Cl6 113°

## C/N=C(\Cc1ccccc1)c1ccccc1

atom x y z
C1 3.095 0.755 0.855
N2 2.334 -0.441 0.527
C3 1.311 -0.339 -0.231
C4 0.815 0.955 -0.833
C5 -0.298 1.609 -0.041
C6 -1.161 2.503 -0.678
C7 -2.173 3.142 0.028
C8 -2.341 2.891 1.386
C9 -1.491 1.998 2.027
C10 -0.476 1.361 1.318
C11 0.544 -1.579 -0.530
C12 1.103 -2.829 -0.243
C13 0.394 -3.992 -0.498
C14 -0.890 -3.928 -1.038
C15 -1.454 -2.692 -1.323
C16 -0.740 -1.524 -1.074
H17 2.463 1.584 1.181
H18 3.682 1.088 -0.004
H19 3.788 0.514 1.657
H20 1.649 1.653 -0.915
H21 0.466 0.768 -1.850
H22 -1.039 2.697 -1.737
H23 -2.833 3.830 -0.482
H24 -3.129 3.383 1.937
H25 -1.618 1.791 3.080
H26 0.171 0.657 1.824
H27 2.095 -2.862 0.181
H28 0.839 -4.952 -0.276
H29 -1.443 -4.836 -1.232
H30 -2.452 -2.633 -1.735
H31 -1.205 -0.570 -1.284

Angles: C1–N2–C3 119°, N2–C3–C4 125°, N2–C3–C11 118°, C4–C3–C11 118°, C3–C4–C5 114°, C4–C5–C6 119°, C4–C5–C10 122°, C6–C5–C10 119°, C5–C6–C7 121°, C6–C7–C8 120°, C7–C8–C9 119°, C8–C9–C10 120°, C5–C10–C9 121°, C3–C11–C12 120°, C3–C11–C16 121°, C12–C11–C16 119°, C11–C12–C13 121°, C12–C13–C14 120°, C13–C14–C15 120°, C14–C15–C16 120°, C11–C16–C15 121°

## C=CCc1cccnc1-c1ccco1

atom x y z
C1 2.899 -1.557 -1.467
C2 1.778 -1.280 -0.802
C3 0.537 -0.734 -1.445
C4 0.146 0.610 -0.874
C5 0.577 1.758 -1.536
C6 0.246 3.015 -1.063
C7 -0.528 3.088 0.089
N8 -0.946 2.020 0.755
C9 -0.614 0.799 0.294
C10 -1.148 -0.271 1.135
C11 -2.005 -0.208 2.193
C12 -2.171 -1.546 2.658
C13 -1.403 -2.324 1.855
O14 -0.772 -1.567 0.920
H15 2.968 -1.409 -2.538
H16 3.772 -1.942 -0.962
H17 1.735 -1.437 0.269
H18 -0.281 -1.442 -1.329
H19 0.718 -0.610 -2.513
H20 1.171 1.650 -2.435
H21 0.568 3.913 -1.570
H22 -0.823 4.047 0.498
H23 -2.447 0.692 2.576
H24 -2.777 -1.885 3.479
H25 -1.203 -3.378 1.814

Angles: C1–C2–C3 124°, C2–C3–C4 112°, C3–C4–C5 118°, C3–C4–C9 125°, C5–C4–C9 117°, C4–C5–C6 121°, C5–C6–C7 118°, C6–C7–N8 123°, C7–N8–C9 119°, C4–C9–N8 123°, C4–C9–C10 125°, N8–C9–C10 112°, C9–C10–C11 130°, C9–C10–O14 120°, C11–C10–O14 110°, C10–C11–C12 106°, C11–C12–C13 106°, C12–C13–O14 111°, C10–O14–C13 107°